Calculated electron affinities of radicals (isolated molecules, 298.15 K, ±3 kJ/mol)

radical	anion	electron affinity (kJ/mol)
[O]C(c1ccc2ncncc2c1)c1cncc2c1SCC2	[O-]C(c1ccc2ncncc2c1)c1cncc2c1SCC2	304.9